# Conformers, computed (gas phase, atoms numbered as in the SMILES, hydrogens last, machine-learned potential, ±0.4 kJ/mol)

## C[C@H](CB(O)O)OC(=O)C[S@](C)=O

conformer,shape,energy above the lowest (kJ/mol)
1,C1-C2-C3-B4 173°; C2-C3-B4-O5 64°; C3-B4-O5-H20 2°; C3-B4-O6-H21 180°; C1-C2-O7-C8 -88°; hydrogen bond O5-H···O13 1.84 Å,0.0
2,C1-C2-C3-B4 175°; C2-C3-B4-O5 67°; C3-B4-O5-H20 2°; C3-B4-O6-H21 -1°; C1-C2-O7-C8 -89°; hydrogen bond O5-H···O13 1.87 Å,14.6
3,C1-C2-C3-B4 69°; C2-C3-B4-O5 -168°; C3-B4-O5-H20 2°; C3-B4-O6-H21 177°; C1-C2-O7-C8 -157°,15.9

## C[C@H](CB(O)O)OC(=O)C[S@@](C)=O

conformer,shape,energy above the lowest (kJ/mol)
1,C1-C2-C3-B4 -60°; C2-C3-B4-O5 -22°; C3-B4-O5-H20 0°; C3-B4-O6-H21 177°; C1-C2-O7-C8 -70°; hydrogen bond O5-H···O13 1.96 Å,0.0
2,C1-C2-C3-B4 -60°; C2-C3-B4-O5 -25°; C3-B4-O5-H20 -1°; C3-B4-O6-H21 177°; C1-C2-O7-C8 -71°; hydrogen bond O5-H···O13 1.95 Å,0.1
3,C1-C2-C3-B4 -180°; C2-C3-B4-O5 156°; C3-B4-O5-H20 -4°; C3-B4-O6-H21 -177°; C1-C2-O7-C8 -85°,16.7
4,C1-C2-C3-B4 70°; C2-C3-B4-O5 13°; C3-B4-O5-H20 178°; C3-B4-O6-H21 2°; C1-C2-O7-C8 -83°,20.4
5,C1-C2-C3-B4 69°; C2-C3-B4-O5 -165°; C3-B4-O5-H20 2°; C3-B4-O6-H21 178°; C1-C2-O7-C8 -80°,23.3

## C[Si](C)(C)C[C@H](CC=O)c1ccc(Cl)cc1

conformer,shape,energy above the lowest (kJ/mol)
1,C1-Si2-C5-C6 -75°; Si2-C5-C6-C7 -174°; C5-C6-C7-C8 71°; C6-C7-C8-O9 7°; C5-C6-C10-C11 59°,0.0
2,C1-Si2-C5-C6 -74°; Si2-C5-C6-C7 -176°; C5-C6-C7-C8 63°; C6-C7-C8-O9 -125°; C5-C6-C10-C11 -119°,3.5
3,C1-Si2-C5-C6 -74°; Si2-C5-C6-C7 -174°; C5-C6-C7-C8 176°; C6-C7-C8-O9 -106°; C5-C6-C10-C11 -121°,4.2
4,C1-Si2-C5-C6 178°; Si2-C5-C6-C7 -86°; C5-C6-C7-C8 161°; C6-C7-C8-O9 -13°; C5-C6-C10-C11 47°,7.5
5,C1-Si2-C5-C6 172°; Si2-C5-C6-C7 -166°; C5-C6-C7-C8 -58°; C6-C7-C8-O9 1°; C5-C6-C10-C11 -132°,8.5